# Tautomeric equilibria (calculated, gas phase, 298.15 K, ±0.4 kcal/mol)

| tautomer A | tautomer B | ΔH (A to B) (kcal/mol) | ΔG (A to B) (kcal/mol) |
| --- | --- | --- | --- |
| CSCN(C)C(O)C=N | CSCN(C)C(=O)CN | -20.8 | -22.2 |
| CSCN(C)C(O)=CN | CSCN(C)C(=O)CN | -22.1 | -23.1 |